Calculated reaction energies (gas phase, 298.15 K, machine-learned potential, ±3 kJ/mol)

reaction: reaction enthalpy (kJ/mol), Gibbs energy of reaction (kJ/mol)
Cc1ccc(CO)o1 + ClCl = OCc1ccc(CCl)o1 + Cl: -107.5, -105.2
Cc1ccc(CO)o1 + ClCl = Cc1oc(CO)cc1Cl + Cl: -112.6, -111.4
Cc1ccc(CO)o1 = Cc1ccc(C=O)o1 + [H][H]: 60.9, 26.6
Cc1ccc(CO)o1 + O[N+](=O)[O-] = Cc1cc([N+](=O)[O-])c(CO)o1 + O: -125.1, -116.5
Cc1ccc(CO)o1 + C = CO + Cc1ccc(C)o1: 16.0, 10.1
Cc1ccc(CO)o1 + ClCl = Cc1ccc(C(O)Cl)o1 + Cl: -133.6, -130.2
Cc1ccc(CO)o1 + ClCl = Cc1cc(Cl)c(CO)o1 + Cl: -112.1, -110.4
Cc1ccc(CO)o1 + O[N+](=O)[O-] = Cc1oc(CO)cc1[N+](=O)[O-] + O: -118.3, -114.0
Cc1ccc(F)o1 + ClCl = Fc1ccc(CCl)o1 + Cl: -106.9, -105.4
Cc1ccc(F)o1 + ClCl = Cc1cc(Cl)c(F)o1 + Cl: -101.8, -100.5
Cc1ccc(F)o1 + O[N+](=O)[O-] = Cc1cc([N+](=O)[O-])c(F)o1 + O: -104.1, -99.1
Cc1ccc(F)o1 + O[N+](=O)[O-] = Cc1oc(F)cc1[N+](=O)[O-] + O: -114.3, -110.3
Cc1ccc(N)o1 + ClCl = Cc1oc(N)cc1Cl + Cl: -115.3, -113.9
Cc1ccc(N)o1 + O[N+](=O)[O-] = Cc1oc(N)cc1[N+](=O)[O-] + O: -123.6, -119.6
Cc1ccc(N)o1 + O[N+](=O)[O-] = Cc1cc([N+](=O)[O-])c(N)o1 + O: -149.1, -141.1
Cc1ccc(N)o1 + ClCl = Nc1ccc(CCl)o1 + Cl: -112.7, -110.9
Cc1ccc(N)o1 + ClCl = Cc1cc(Cl)c(N)o1 + Cl: -115.1, -113.3
Cc1ccc(O)o1 + ClCl = Cc1oc(O)cc1Cl + Cl: -113.7, -112.0
Cc1ccc(O)o1 + ClCl = Oc1ccc(CCl)o1 + Cl: -110.7, -108.2
Cc1ccc(O)o1 + O[N+](=O)[O-] = Cc1oc(O)cc1[N+](=O)[O-] + O: -119.0, -115.0
Cc1ccc(O)o1 + O[N+](=O)[O-] = Cc1cc([N+](=O)[O-])c(O)o1 + O: -147.9, -137.7
Cc1ccc(O)o1 + ClCl = Cc1cc(Cl)c(O)o1 + Cl: -110.2, -107.1
Cc1ccc(S)o1 + ClCl = Cc1oc(S)cc1Cl + Cl: -111.8, -110.7
Cc1ccc(S)o1 + O[N+](=O)[O-] = Cc1cc([N+](=O)[O-])c(S)o1 + O: -121.8, -114.1
Cc1ccc(S)o1 + ClCl = Cc1cc(Cl)c(S)o1 + Cl: -106.5, -106.5
Cc1ccc(S)o1 + ClCl = Sc1ccc(CCl)o1 + Cl: -106.4, -104.8
Cc1ccc(S)o1 + O[N+](=O)[O-] = Cc1oc(S)cc1[N+](=O)[O-] + O: -116.6, -112.3
Clc1ccc(Br)o1 + ClCl = Clc1cc(Cl)c(Br)o1 + Cl: -105.6, -104.0
Clc1ccc(Br)o1 + O[N+](=O)[O-] = O=[N+]([O-])c1cc(Cl)oc1Br + O: -98.8, -93.2
Clc1ccc(Br)o1 + Cl = Clc1ccc(Cl)o1 + Br: 3.2, 5.0
Clc1ccc(Br)o1 + ClCl = Clc1cc(Br)oc1Cl + Cl: -104.8, -103.2
Clc1ccc(Br)o1 + O[N+](=O)[O-] = O=[N+]([O-])c1cc(Br)oc1Cl + O: -98.2, -92.8
Clc1ccc(Cl)o1 + O[N+](=O)[O-] = O=[N+]([O-])c1cc(Cl)oc1Cl + O: -98.1, -94.4
Clc1ccc(Cl)o1 + ClCl = Clc1cc(Cl)c(Cl)o1 + Cl: -104.7, -104.9
Fc1ccc(C2CC2)o1 + ClCl = Fc1ccc(C2(Cl)CC2)o1 + Cl: -115.4, -112.3
Fc1ccc(C2CC2)o1 + O[N+](=O)[O-] = O=[N+]([O-])c1cc(C2CC2)oc1F + O: -104.7, -99.5
Fc1ccc(C2CC2)o1 + ClCl = Fc1cc(Cl)c(C2CC2)o1 + Cl: -109.4, -107.3
Fc1ccc(C2CC2)o1 + O[N+](=O)[O-] = O=[N+]([O-])c1cc(F)oc1C1CC1 + O: -118.3, -112.0
Fc1ccc(C2CC2)o1 + [H][H] = CC(C)c1ccc(F)o1: -156.9, -123.8
Fc1ccc(C2CC2)o1 + ClCl = Fc1ccc(C2CC2Cl)o1 + Cl: -112.8, -109.7
Fc1ccc(C2CC2)o1 + [H][H] = CCCc1ccc(F)o1: -151.9, -120.6
Fc1ccc(C2CC2)o1 + ClCl = Fc1oc(C2CC2)cc1Cl + Cl: -102.1, -100.6
N#Cc1ccc(CO)o1 + ClCl = N#Cc1cc(Cl)c(CO)o1 + Cl: -104.9, -103.0
N#Cc1ccc(CO)o1 + O[N+](=O)[O-] = N#Cc1cc([N+](=O)[O-])c(CO)o1 + O: -108.9, -100.3
N#Cc1ccc(CO)o1 + O[N+](=O)[O-] = N#Cc1oc(CO)cc1[N+](=O)[O-] + O: -91.6, -86.2
N#Cc1ccc(CO)o1 + C = C#N + Cc1ccc(CO)o1: 16.7, 14.2
N#Cc1ccc(CO)o1 + ClCl = N#Cc1oc(CO)cc1Cl + Cl: -104.2, -102.4
N#Cc1ccc(CO)o1 = N#Cc1ccc(C=O)o1 + [H][H]: 71.3, 37.1
N#Cc1ccc(CO)o1 + C = CO + Cc1ccc(C#N)o1: 11.3, 3.6
N#Cc1ccc(CO)o1 + O = NC(=O)c1ccc(CO)o1: -92.0, -45.6
N#Cc1ccc(S)o1 + O[N+](=O)[O-] = N#Cc1oc(S)cc1[N+](=O)[O-] + O: -90.2, -85.4
N#Cc1ccc(S)o1 + ClCl = N#Cc1oc(S)cc1Cl + Cl: -103.7, -102.4
N#Cc1ccc(S)o1 + ClCl = N#Cc1cc(Cl)c(S)o1 + Cl: -104.3, -102.6
N#Cc1ccc(S)o1 + O = NC(=O)c1ccc(S)o1: -88.2, -45.4
N#Cc1ccc(S)o1 + C = C#N + Cc1ccc(S)o1: 13.3, 11.1
N#Cc1ccc(S)o1 + O[N+](=O)[O-] = N#Cc1cc([N+](=O)[O-])c(S)o1 + O: -109.8, -101.7
NC(=O)c1ccc(F)o1 + O[N+](=O)[O-] = NC(=O)c1oc(F)cc1[N+](=O)[O-] + O: -90.7, -82.0
NC(=O)c1ccc(F)o1 + C = Cc1ccc(F)o1 + NC=O: 32.8, 23.5
NC(=O)c1ccc(F)o1 + ClCl = NC(=O)c1cc(Cl)c(F)o1 + Cl: -98.4, -97.0
NC(=O)c1ccc(F)o1 + O[N+](=O)[O-] = NC(=O)c1cc([N+](=O)[O-])c(F)o1 + O: -93.4, -88.2
NC(=O)c1ccc(F)o1 + O = N + O=C(O)c1ccc(F)o1: 13.8, 16.1
NC(=O)c1ccc(F)o1 + ClCl = NC(=O)c1oc(F)cc1Cl + Cl: -99.7, -98.4
NCc1ccc(Br)o1 + Cl = NCc1ccc(Cl)o1 + Br: 3.1, 3.3
NCc1ccc(Br)o1 + ClCl = NCc1cc(Cl)c(Br)o1 + Cl: -107.8, -105.9
NCc1ccc(Br)o1 + O[N+](=O)[O-] = NCc1cc([N+](=O)[O-])c(Br)o1 + O: -104.3, -98.4
NCc1ccc(Br)o1 + C = CN + Cc1ccc(Br)o1: 15.7, 7.9
NCc1ccc(Br)o1 + ClCl = NC(Cl)c1ccc(Br)o1 + Cl: -135.1, -131.5
NCc1ccc(Br)o1 + O[N+](=O)[O-] = NCc1oc(Br)cc1[N+](=O)[O-] + O: -114.5, -107.2
NCc1ccc(Br)o1 + ClCl = NCc1oc(Br)cc1Cl + Cl: -109.9, -108.2